Conformers of O=C1O[C@@H](C2CC2)C[C@@H]1S (calculated, gas phase, atoms numbered as in the SMILES, hydrogens last, machine-learned potential, ±0.004 eV):

conformer,shape,ΔE (eV)
1,O3-C4-C5-C6 -153°; C8-C9-S10-H20 -162°,0.000
2,O3-C4-C5-C6 37°; C8-C9-S10-H20 -164°,0.018
3,O3-C4-C5-C6 -38°; C8-C9-S10-H20 -157°,0.042
4,O3-C4-C5-C6 -81°; C8-C9-S10-H20 -155°,0.045
5,O3-C4-C5-C6 -84°; C8-C9-S10-H20 -64°,0.080